Conformers of C#C/C=C/[C@@H](CF)OC=C (computed, isolated molecules, atoms numbered as in the SMILES, hydrogens last, ±0.1 kcal/mol):

conformer,shape,relative energy (kcal/mol)
1,C3-C4-C5-C6 -115°; C4-C5-C6-F7 -59°; C4-C5-O8-C9 84°; C5-O8-C9-C10 -8°,0.00
2,C3-C4-C5-C6 -123°; C4-C5-C6-F7 -66°; C4-C5-O8-C9 156°; C5-O8-C9-C10 2°,0.47
3,C3-C4-C5-C6 109°; C4-C5-C6-F7 53°; C4-C5-O8-C9 76°; C5-O8-C9-C10 0°,0.70
4,C3-C4-C5-C6 -126°; C4-C5-C6-F7 -63°; C4-C5-O8-C9 156°; C5-O8-C9-C10 161°,1.38
5,C3-C4-C5-C6 115°; C4-C5-C6-F7 51°; C4-C5-O8-C9 158°; C5-O8-C9-C10 0°,1.40